# Bond dissociation enthalpies of CSc1cccc(C#N)c1 (computed, isolated molecules, 298.15 K, from a machine-learned potential, ±0.5 kcal/mol)

bond	radicals formed	bond dissociation enthalpy (kcal/mol)
C-S	[CH3] (methyl radical) + N#Cc1cccc([S])c1	69.2
C-S	C[S] + N#Cc1c[c]ccc1	87.0
C-H	[CH2]Sc1cccc(C#N)c1 + [H] (hydrogen atom)	94.6
C-H	CSc1[c]ccc(C#N)c1 + [H] (hydrogen atom)	112.9
C-H	CSc1c[c]cc(C#N)c1 + [H] (hydrogen atom)	113.3
C-H	CSc1[c]c(C#N)ccc1 + [H] (hydrogen atom)	114.0
C-H	CSc1cc[c]c(C#N)c1 + [H] (hydrogen atom)	115.2
C-C	CSc1c[c]ccc1 + [C]#N	133.5